# Geometry (calculated, gas phase, Å, at the energy minimum)

37
C15H13F3N2O4
H -1.6665 0.7617 -0.7084
C 1.2953 0.3451 1.1270
C 0.6617 -2.4393 3.2440
H -1.2077 -1.5593 3.2166
F 0.7425 2.5891 -6.1587
H -2.5408 1.6238 -2.8538
C 0.7209 2.3051 -3.3048
C 0.5414 -0.4093 3.1498
C -0.3326 -1.5615 2.5646
N 0.0553 0.8269 3.6259
F 0.5043 4.4544 -5.1209
C 1.3345 3.4280 -5.3061
C -1.9822 -2.1364 0.7072
C -0.6340 2.2392 -3.5950
N 0.9181 -1.3546 4.2034
C -0.6657 -2.4128 1.3713
C 0.8833 0.7722 0.0761
F 2.4366 3.8809 -5.8722
H 1.8631 -1.2543 4.5519
C -0.6435 -3.8256 2.1284
O 1.6809 -0.1394 2.2739
O -2.6444 -1.1498 0.9225
C -1.4827 1.6790 -2.6428
O 1.6898 2.8321 -4.1542
H -1.0338 2.6077 -4.5248
O -0.0297 -3.6532 3.4356
C 1.2337 1.8295 -2.1082
H -0.0701 -4.5521 1.5548
H 2.2940 1.9021 -1.9186
H -2.3310 -2.8962 -0.0149
H 0.1115 -2.4047 0.6041
C 0.3741 1.2677 -1.1643
H 1.5529 -2.6338 2.6366
H -1.6486 -4.2099 2.2944
H -0.3278 1.3848 2.8734
H -0.6552 0.6683 4.3252
C -0.9977 1.1944 -1.4389

Structure: N[C@@]1(OC#Cc2cccc(OC(F)(F)F)c2)N[C@H]2OC[C@@H](C=O)[C@@H]21

37
C15H13F3N2O4
H -4.5871 1.2676 -3.6644
O 4.2452 -1.9595 0.9981
H 1.4277 -1.6659 -0.5169
N 2.2883 1.3764 0.2785
C -3.9841 1.0468 -2.7957
C 3.5340 -1.2818 2.0315
C 2.0758 -1.2915 1.5628
N 3.9674 -0.1310 -0.5372
H -1.8176 0.2481 0.3115
H 3.9391 -2.2614 -0.9775
C 2.5811 0.2308 -0.4938
C 2.2016 -1.1609 0.0494
F -3.1008 1.1309 2.2300
C -2.4370 0.4733 -0.5431
C 3.6840 -1.5366 -0.2109
H 1.6390 -2.2708 1.7767
C -3.8159 0.5636 -0.4587
F -3.2091 -0.9838 1.8642
O 0.0515 -0.0473 1.8063
H -5.6722 0.9077 -1.4550
C 1.1715 -0.2685 2.2037
C -2.6025 0.9654 -2.9144
C -1.8275 0.6784 -1.7896
H 2.8609 2.1577 -0.0133
H 3.7042 -1.8239 2.9571
C -0.4037 0.5840 -1.8788
H -2.1198 1.1201 -3.8678
H 1.5651 0.2577 3.0895
C 0.7973 0.4775 -1.9385
O -4.5470 0.3772 0.7106
H 4.4692 0.0798 -1.3873
F -4.8545 0.0284 2.8067
O 2.0927 0.3505 -1.8957
H 1.3075 1.6256 0.2206
C -3.9198 0.1427 1.8791
H 3.8957 -0.2555 2.1311
C -4.6002 0.8481 -1.5690

Structure: N[C@@]1(OC#Cc2cccc(OC(F)(F)F)c2)N[C@H]2OC[C@@H](C=O)[C@H]21